Torsional profiles, calculated (gas phase, the rest relaxed at each angle, atoms numbered as in the SMILES, hydrogens last, machine-learned potential, ±0.4 kJ/mol):

**C[C@@H](S)Cl**

C1-C2-S3-H9 angle (degrees): torsional energy (kJ/mol)
0: 8
30: 3
60: 1
90: 6
120: 11
150: 5
180: 0
210: 3
240: 9
270: 9
300: 6
330: 8

**O=C1C=CC[C@@H](OC(F)(F)F)C1**

C6-O7-C8-F9 angle (degrees): torsional energy (kJ/mol)
0: 10
30: 6
60: 0
90: 4
120: 10
150: 6
180: 0
210: 4
240: 10
270: 5
300: 0
330: 4

**C#C/C=C/C=N**

C3-C4-C5-N6 angle (degrees): torsional energy (kJ/mol)
0: 13
30: 12
60: 17
90: 26
120: 20
150: 6
180: 0
210: 6
240: 20
270: 26
300: 17
330: 12